Bond lengths and angles (computed, gas phase, atoms numbered as in the SMILES, hydrogens last)

NCc1ccc(Oc2ccccc2)s1

bond     length (Å)
N1-C2    1.460
C2-C3    1.494
C3:C4    1.364
C4:C5    1.425
C5:C6    1.359
C6-O7    1.362
O7-C8    1.381
C8:C9    1.388
C9:C10   1.393
C10:C11  1.388
C11:C12  1.393
C12:C13  1.387
C6:S14   1.731
S14:C3   1.727
C13:C8   1.390

angle      value (degrees)
N1-C2-C3   110.5
C2-C3-C4   128.0
C2-C3-S14  120.5
C4-C3-S14  111.5
C3-C4-C5   113.4
C4-C5-C6   111.4
C5-C6-O7   126.5
C5-C6-S14  112.8
O7-C6-S14  120.5
C6-O7-C8   117.8
O7-C8-C9   123.4
O7-C8-C13  115.5
C9-C8-C13  121.1
C8-C9-C10  118.8

Nc1ccc(-c2ccc(-c3cccs3)s2)cc1

bond     length (Å)
N1-C2    1.395
C2:C3    1.397
C3:C4    1.385
C4:C5    1.398
C5-C6    1.463
C6:C7    1.372
C7:C8    1.417
C8:C9    1.372
C9-C10   1.450
C10:C11  1.373
C11:C12  1.420
C12:C13  1.365
C13:S14  1.713
C9:S15   1.726
C5:C16   1.397
C16:C17  1.387
C17:C2   1.396
S15:C6   1.728
S14:C10  1.725

angle      value (degrees)
N1-C2-C3   120.7
N1-C2-C17  120.8
C3-C2-C17  118.5
C2-C3-C4   120.6
C3-C4-C5   121.2
C4-C5-C6   120.4
C4-C5-C16  117.8
C6-C5-C16  121.8
C5-C6-C7   128.5
C5-C6-S15  121.2
C7-C6-S15  110.3
C6-C7-C8   113.4
C7-C8-C9   113.1
C8-C9-C10  128.7

Nc1ccc(-c2ccc(Br)s2)cc1

bond     length (Å)
N1-C2    1.394
C2:C3    1.397
C3:C4    1.385
C4:C5    1.398
C5-C6    1.464
C6:C7    1.371
C7:C8    1.422
C8:C9    1.363
C9-Br10  1.867
C9:S11   1.716
C5:C12   1.397
C12:C13  1.386
C13:C2   1.396
S11:C6   1.730

angle       value (degrees)
N1-C2-C3    120.6
N1-C2-C13   120.8
C3-C2-C13   118.5
C2-C3-C4    120.6
C3-C4-C5    121.2
C4-C5-C6    120.4
C4-C5-C12   117.9
C6-C5-C12   121.7
C5-C6-C7    128.5
C5-C6-S11   121.0
C7-C6-S11   110.6
C6-C7-C8    113.6
C7-C8-C9    111.6
C8-C9-Br10  126.9

Nc1ccc(-c2ccc(CC(=O)O)s2)cc1

bond     length (Å)
N1-C2    1.395
C2:C3    1.397
C3:C4    1.385
C4:C5    1.398
C5-C6    1.464
C6:C7    1.371
C7:C8    1.420
C8:C9    1.366
C9-C10   1.499
C10-C11  1.510
C11=O12  1.202
C11-O13  1.348
C9:S14   1.722
C5:C15   1.397
C15:C16  1.386
C16:C2   1.396
S14:C6   1.727

angle      value (degrees)
N1-C2-C3   120.7
N1-C2-C16  120.8
C3-C2-C16  118.5
C2-C3-C4   120.6
C3-C4-C5   121.2
C4-C5-C6   120.6
C4-C5-C15  117.8
C6-C5-C15  121.6
C5-C6-C7   128.5
C5-C6-S14  121.1
C7-C6-S14  110.4
C6-C7-C8   113.2
C7-C8-C9   113.0
C8-C9-C10  128.0

Nc1ccc(-c2ccc(CCO)s2)cc1

bond     length (Å)
N1-C2    1.395
C2:C3    1.397
C3:C4    1.386
C4:C5    1.398
C5-C6    1.464
C6:C7    1.370
C7:C8    1.422
C8:C9    1.368
C9-C10   1.495
C10-C11  1.526
C11-O12  1.413
C9:S13   1.725
C5:C14   1.397
C14:C15  1.387
C15:C2   1.396
S13:C6   1.728

angle      value (degrees)
N1-C2-C3   120.7
N1-C2-C15  120.7
C3-C2-C15  118.5
C2-C3-C4   120.6
C3-C4-C5   121.2
C4-C5-C6   120.5
C4-C5-C14  117.8
C6-C5-C14  121.7
C5-C6-C7   128.4
C5-C6-S13  121.3
C7-C6-S13  110.3
C6-C7-C8   113.2
C7-C8-C9   113.3
C8-C9-C10  128.1

Nc1ccc(-c2ccc(CO)s2)cc1

bond     length (Å)
N1-C2    1.395
C2:C3    1.396
C3:C4    1.386
C4:C5    1.397
C5-C6    1.464
C6:C7    1.372
C7:C8    1.420
C8:C9    1.368
C9-C10   1.493
C10-O11  1.421
C9:S12   1.722
C5:C13   1.398
C13:C14  1.385
C14:C2   1.397
S12:C6   1.726

angle      value (degrees)
N1-C2-C3   120.8
N1-C2-C14  120.6
C3-C2-C14  118.5
C2-C3-C4   120.6
C3-C4-C5   121.2
C4-C5-C6   121.7
C4-C5-C13  117.8
C6-C5-C13  120.5
C5-C6-C7   128.3
C5-C6-S12  121.1
C7-C6-S12  110.5
C6-C7-C8   113.0
C7-C8-C9   113.2
C8-C9-C10  127.7